# Enthalpies of homolysis, calculated (isolated molecules, 298.15 K, some bonds left out, ±0.5 kcal/mol)

## phenyl azide, [N-]=[N+]=Nc1ccccc1

| bond | radicals formed | enthalpy of homolysis (kcal/mol) |
| --- | --- | --- |
| C-H | [N-]=[N+]=Nc1[c]cccc1 + hydrogen atom, [H] | 113.7 |
| C-H | [N-]=[N+]=Nc1cc[c]cc1 + hydrogen atom, [H] | 113.6 |
| C-H | [N-]=[N+]=Nc1c[c]ccc1 + hydrogen atom, [H] | 112.8 |
| C-N | [N]=[N+]=[N-] + phenyl radical, [c]1ccccc1 | 88.4 |

## FCC1CCNCS1

| bond | radicals formed | enthalpy of homolysis (kcal/mol) |
| --- | --- | --- |
| C-F | fluorine atom, [F] + [CH2]C1CCNCS1 | 109.4 |
| C-H | F[CH]C1CCNCS1 + hydrogen atom, [H] | 98.1 |
| C-H | FCC1[CH]CNCS1 + hydrogen atom, [H] | 97.0 |
| N-H | FCC1CC[N]CS1 + hydrogen atom, [H] | 93.9 |
| C-H | FC[C]1CCNCS1 + hydrogen atom, [H] | 89.2 |
| C-H | FCC1CCN[CH]S1 + hydrogen atom, [H] | 88.0 |
| C-C | [CH2]F + [CH]1CCNCS1 | 82.7 |

## CC(=S)CN

| bond | radicals formed | enthalpy of homolysis (kcal/mol) |
| --- | --- | --- |
| N-H | CC(=S)C[NH] + hydrogen atom, [H] | 99.6 |
| C-C | methyl radical, [CH3] + NC[C]=S | 83.1 |
| C-H | [CH2]C(=S)CN + hydrogen atom, [H] | 82.9 |
| C-C | C[C]=S + [CH2]N | 76.1 |
| C-N | [CH2]C(C)=S + amino radical, [NH2] | 67.1 |
| C-H | CC(=S)[CH]N + hydrogen atom, [H] | 64.1 |